## Calculated bonds broken and formed (isolated molecules, 298.15 K, bond dissociation enthalpies in kJ/mol, machine-learned potential, ±2 kJ/mol)

N#CCC(=O)F + Cl (hydrogen chloride) -> O=C(F)CCl + C#N (hydrogen cyanide): ΔH 52.2 kJ/mol
  broken: C-C in N#CCC(=O)F 459.3, Cl-H in Cl (hydrogen chloride) 431.1
  formed: C-Cl in O=C(F)CCl 309.9, C-H in C#N (hydrogen cyanide) 528.3

O=C1CCC(Cc2ccccc2)N1 + F (hydrogen fluoride) -> O=C1CCC(F)N1 + Cc1ccccc1 (toluene): ΔH 25.2 kJ/mol
  broken: C-C in O=C1CCC(Cc2ccccc2)N1 306.3, F-H in F (hydrogen fluoride) 570.3
  formed: C-F in O=C1CCC(F)N1 476.7, C-H in Cc1ccccc1 (toluene) 374.7